Tautomeric equilibria (calculated, isolated molecules, 298.15 K, ±0.3 to 0.6 kcal/mol):

tautomer A: tautomer B | ΔH (A to B) (kcal/mol) | ΔG (A to B) (kcal/mol)
NC(=O)N1CCC2CCCC21C(=O)O: N=C(O)N1CCC2CCCC21C(=O)O | 17.7 | 17.5
NC(=O)Nc1ccc(N)cc1: NC(O)=Nc1ccc(N)cc1 | 11.8 | 12.1
NC(=O)Nc1ccc(N)cc1: N=C(O)Nc1ccc(N)cc1 | 14.3 | 14.5
CC(C)c1cscc1O: CC(C)C1=CSCC1=O | -1.7 | -2.0
N#CCC(=O)c1cccc(N)c1: N#CC=C(O)c1cccc(N)c1 | 3.1 | 3.3
C=CC(C(N)=O)S(C)=O: C=CC(C(=N)O)S(C)=O | 14.2 | 14.5
C=CC(C(N)=O)S(C)=O: C=CC(=C(N)O)S(C)=O | 12.4 | 13.2
OCCC(=S)Br: OCC=C(S)Br | 4.6 | 4.0